Tautomeric equilibria (computed, isolated molecules, 298.15 K, ±0.4 kcal/mol)

{"tautomer_a": "O=S(=O)(C=CO)NCS", "tautomer_b": "O=CCS(=O)(=O)NCS", "delta_h_a_to_b_kcal_per_mol": -3.8, "delta_g_a_to_b_kcal_per_mol": -3.8, "b_at_equilibrium": ">99"}